Computed bond dissociation enthalpies (gas phase, 298.15 K, machine-learned potential, ±2 kJ/mol)

CC(=O)NC1CC(N)CCC1=O

{"bond": "C-C", "radicals_formed": "methyl radical, [CH3] + NC1CCC(=O)C(N[C]=O)C1", "bond_dissociation_enthalpy_kj_per_mol": 372.2}
{"bond": "C-N", "radicals_formed": "acetyl radical, C[C]=O + [NH]C1CC(N)CCC1=O", "bond_dissociation_enthalpy_kj_per_mol": 412.2}
{"bond": "C-N", "radicals_formed": "CC([NH])=O + NC1C[CH]C(=O)CC1", "bond_dissociation_enthalpy_kj_per_mol": 380.7}
{"bond": "C-N", "radicals_formed": "CC(=O)NC1C[CH]CCC1=O + amino radical, [NH2]", "bond_dissociation_enthalpy_kj_per_mol": 365.3}
{"bond": "C-H", "radicals_formed": "[CH2]C(=O)NC1CC(N)CCC1=O + hydrogen atom, [H]", "bond_dissociation_enthalpy_kj_per_mol": 411.5}
{"bond": "N-H", "radicals_formed": "CC(=O)[N]C1CC(N)CCC1=O + hydrogen atom, [H]", "bond_dissociation_enthalpy_kj_per_mol": 458.1}
{"bond": "C-H", "radicals_formed": "CC(=O)N[C]1CC(N)CCC1=O + hydrogen atom, [H]", "bond_dissociation_enthalpy_kj_per_mol": 342.4}
{"bond": "C-H", "radicals_formed": "CC(=O)NC1[CH]C(N)CCC1=O + hydrogen atom, [H]", "bond_dissociation_enthalpy_kj_per_mol": 423.3}
{"bond": "C-H", "radicals_formed": "CC(=O)NC1C[C](N)CCC1=O + hydrogen atom, [H]", "bond_dissociation_enthalpy_kj_per_mol": 383.1}
{"bond": "N-H", "radicals_formed": "CC(=O)NC1CC([NH])CCC1=O + hydrogen atom, [H]", "bond_dissociation_enthalpy_kj_per_mol": 424.6}
{"bond": "C-H", "radicals_formed": "CC(=O)NC1CC(N)[CH]CC1=O + hydrogen atom, [H]", "bond_dissociation_enthalpy_kj_per_mol": 418.6}
{"bond": "C-H", "radicals_formed": "CC(=O)NC1CC(N)C[CH]C1=O + hydrogen atom, [H]", "bond_dissociation_enthalpy_kj_per_mol": 389.1}

Cn1cnc(C#N)c1N

{"bond": "C-N", "radicals_formed": "methyl radical, [CH3] + N#CC1=C(N)[N]C=N1", "bond_dissociation_enthalpy_kj_per_mol": 281.7}
{"bond": "C-C", "radicals_formed": "Cn1cn[c]c1N + [C]#N", "bond_dissociation_enthalpy_kj_per_mol": 589.1}
{"bond": "C-N", "radicals_formed": "Cn1[c]c(C#N)nc1 + amino radical, [NH2]", "bond_dissociation_enthalpy_kj_per_mol": 472.0}
{"bond": "C-H", "radicals_formed": "[CH2]n1cnc(C#N)c1N + hydrogen atom, [H]", "bond_dissociation_enthalpy_kj_per_mol": 399.1}
{"bond": "C-H", "radicals_formed": "Cn1[c]nc(C#N)c1N + hydrogen atom, [H]", "bond_dissociation_enthalpy_kj_per_mol": 489.6}
{"bond": "N-H", "radicals_formed": "Cn1cnc(C#N)c1[NH] + hydrogen atom, [H]", "bond_dissociation_enthalpy_kj_per_mol": 342.6}

NCc1cccc(NC(=O)Nc2ccccn2)c1

{"bond": "C-N", "radicals_formed": "amino radical, [NH2] + [CH2]c1cccc(NC(=O)Nc2ccccn2)c1", "bond_dissociation_enthalpy_kj_per_mol": 307.7}
{"bond": "C-C", "radicals_formed": "[CH2]N + O=C(Nc1c[c]ccc1)Nc1ccccn1", "bond_dissociation_enthalpy_kj_per_mol": 398.2}
{"bond": "C-N", "radicals_formed": "NCc1c[c]ccc1 + [NH]C(=O)Nc1ccccn1", "bond_dissociation_enthalpy_kj_per_mol": 454.9}
{"bond": "C-N", "radicals_formed": "[NH]c1cccc(CN)c1 + O=[C]Nc1ccccn1", "bond_dissociation_enthalpy_kj_per_mol": 354.5}
{"bond": "C-N", "radicals_formed": "NCc1cccc(N[C]=O)c1 + [NH]c1ccccn1", "bond_dissociation_enthalpy_kj_per_mol": 369.2}
{"bond": "C-N", "radicals_formed": "[NH]C(=O)Nc1cccc(CN)c1 + [c]1ccccn1", "bond_dissociation_enthalpy_kj_per_mol": 453.3}
{"bond": "N-H", "radicals_formed": "[NH]Cc1cccc(NC(=O)Nc2ccccn2)c1 + hydrogen atom, [H]", "bond_dissociation_enthalpy_kj_per_mol": 417.5}
{"bond": "C-H", "radicals_formed": "N[CH]c1cccc(NC(=O)Nc2ccccn2)c1 + hydrogen atom, [H]", "bond_dissociation_enthalpy_kj_per_mol": 336.8}
{"bond": "C-H", "radicals_formed": "NCc1[c]ccc(NC(=O)Nc2ccccn2)c1 + hydrogen atom, [H]", "bond_dissociation_enthalpy_kj_per_mol": 473.4}
{"bond": "C-H", "radicals_formed": "NCc1c[c]cc(NC(=O)Nc2ccccn2)c1 + hydrogen atom, [H]", "bond_dissociation_enthalpy_kj_per_mol": 470.0}
{"bond": "C-H", "radicals_formed": "NCc1cc[c]c(NC(=O)Nc2ccccn2)c1 + hydrogen atom, [H]", "bond_dissociation_enthalpy_kj_per_mol": 474.5}
{"bond": "N-H", "radicals_formed": "NCc1cccc([N]C(=O)Nc2ccccn2)c1 + hydrogen atom, [H]", "bond_dissociation_enthalpy_kj_per_mol": 397.0}
{"bond": "N-H", "radicals_formed": "NCc1cccc(NC(=O)[N]c2ccccn2)c1 + hydrogen atom, [H]", "bond_dissociation_enthalpy_kj_per_mol": 431.0}
{"bond": "C-H", "radicals_formed": "NCc1cccc(NC(=O)Nc2[c]cccn2)c1 + hydrogen atom, [H]", "bond_dissociation_enthalpy_kj_per_mol": 475.6}
{"bond": "C-H", "radicals_formed": "NCc1cccc(NC(=O)Nc2c[c]ccn2)c1 + hydrogen atom, [H]", "bond_dissociation_enthalpy_kj_per_mol": 470.5}
{"bond": "C-H", "radicals_formed": "NCc1cccc(NC(=O)Nc2cc[c]cn2)c1 + hydrogen atom, [H]", "bond_dissociation_enthalpy_kj_per_mol": 481.6}
{"bond": "C-H", "radicals_formed": "NCc1cccc(NC(=O)Nc2ccc[c]n2)c1 + hydrogen atom, [H]", "bond_dissociation_enthalpy_kj_per_mol": 455.3}
{"bond": "C-H", "radicals_formed": "NCc1[c]c(NC(=O)Nc2ccccn2)ccc1 + hydrogen atom, [H]", "bond_dissociation_enthalpy_kj_per_mol": 473.7}

COCCN=C(CC(=O)O)OC

{"bond": "C-O", "radicals_formed": "methyl radical, [CH3] + COC(CC(=O)O)=NCC[O]", "bond_dissociation_enthalpy_kj_per_mol": 352.2}
{"bond": "C-O", "radicals_formed": "methoxy radical, C[O] + [CH2]CN=C(CC(=O)O)OC", "bond_dissociation_enthalpy_kj_per_mol": 367.5}
{"bond": "C-C", "radicals_formed": "[CH2]OC + [CH2]N=C(CC(=O)O)OC", "bond_dissociation_enthalpy_kj_per_mol": 325.6}
{"bond": "C-N", "radicals_formed": "[CH2]COC + COC(=[N])CC(=O)O", "bond_dissociation_enthalpy_kj_per_mol": 348.8}
{"bond": "C-C", "radicals_formed": "CO[C]=NCCOC + [CH2]C(=O)O", "bond_dissociation_enthalpy_kj_per_mol": 378.0}
{"bond": "C-C", "radicals_formed": "[CH2]C(=NCCOC)OC + O=[C]O", "bond_dissociation_enthalpy_kj_per_mol": 358.5}
{"bond": "C-O", "radicals_formed": "COCCN=C(C[C]=O)OC + hydroxyl radical, [OH]", "bond_dissociation_enthalpy_kj_per_mol": 455.4}
{"bond": "C-O", "radicals_formed": "COCCN=[C]CC(=O)O + methoxy radical, C[O]", "bond_dissociation_enthalpy_kj_per_mol": 405.7}
{"bond": "C-O", "radicals_formed": "COCCN=C([O])CC(=O)O + methyl radical, [CH3]", "bond_dissociation_enthalpy_kj_per_mol": 313.8}
{"bond": "C-H", "radicals_formed": "[CH2]OCCN=C(CC(=O)O)OC + hydrogen atom, [H]", "bond_dissociation_enthalpy_kj_per_mol": 403.3}
{"bond": "C-H", "radicals_formed": "CO[CH]CN=C(CC(=O)O)OC + hydrogen atom, [H]", "bond_dissociation_enthalpy_kj_per_mol": 402.1}
{"bond": "C-H", "radicals_formed": "COC[CH]N=C(CC(=O)O)OC + hydrogen atom, [H]", "bond_dissociation_enthalpy_kj_per_mol": 374.5}
{"bond": "C-H", "radicals_formed": "COCCN=C([CH]C(=O)O)OC + hydrogen atom, [H]", "bond_dissociation_enthalpy_kj_per_mol": 379.2}
{"bond": "O-H", "radicals_formed": "COCCN=C(CC([O])=O)OC + hydrogen atom, [H]", "bond_dissociation_enthalpy_kj_per_mol": 457.3}
{"bond": "C-H", "radicals_formed": "[CH2]OC(CC(=O)O)=NCCOC + hydrogen atom, [H]", "bond_dissociation_enthalpy_kj_per_mol": 421.8}

CSCN=CCF

{"bond": "C-S", "radicals_formed": "methyl radical, [CH3] + FCC=NC[S]", "bond_dissociation_enthalpy_kj_per_mol": 312.1}
{"bond": "C-S", "radicals_formed": "C[S] + [CH2]N=CCF", "bond_dissociation_enthalpy_kj_per_mol": 254.5}
{"bond": "C-N", "radicals_formed": "[CH2]SC + [N]=CCF", "bond_dissociation_enthalpy_kj_per_mol": 286.4}
{"bond": "C-C", "radicals_formed": "[CH]=NCSC + [CH2]F", "bond_dissociation_enthalpy_kj_per_mol": 378.8}
{"bond": "C-F", "radicals_formed": "[CH2]C=NCSC + fluorine atom, [F]", "bond_dissociation_enthalpy_kj_per_mol": 413.1}
{"bond": "C-H", "radicals_formed": "[CH2]SCN=CCF + hydrogen atom, [H]", "bond_dissociation_enthalpy_kj_per_mol": 396.3}
{"bond": "C-H", "radicals_formed": "CS[CH]N=CCF + hydrogen atom, [H]", "bond_dissociation_enthalpy_kj_per_mol": 334.3}
{"bond": "C-H", "radicals_formed": "CSCN=[C]CF + hydrogen atom, [H]", "bond_dissociation_enthalpy_kj_per_mol": 410.8}
{"bond": "C-H", "radicals_formed": "CSCN=C[CH]F + hydrogen atom, [H]", "bond_dissociation_enthalpy_kj_per_mol": 363.5}

NC(=O)c1cc(CO)ccn1

{"bond": "C-N", "radicals_formed": "amino radical, [NH2] + O=[C]c1cc(CO)ccn1", "bond_dissociation_enthalpy_kj_per_mol": 440.0}
{"bond": "C-C", "radicals_formed": "N[C]=O + OCc1c[c]ncc1", "bond_dissociation_enthalpy_kj_per_mol": 419.8}
{"bond": "C-C", "radicals_formed": "NC(=O)c1c[c]ccn1 + [CH2]O", "bond_dissociation_enthalpy_kj_per_mol": 415.3}
{"bond": "C-O", "radicals_formed": "[CH2]c1ccnc(C(N)=O)c1 + hydroxyl radical, [OH]", "bond_dissociation_enthalpy_kj_per_mol": 343.5}
{"bond": "N-H", "radicals_formed": "[NH]C(=O)c1cc(CO)ccn1 + hydrogen atom, [H]", "bond_dissociation_enthalpy_kj_per_mol": 486.9}
{"bond": "C-H", "radicals_formed": "NC(=O)c1[c]c(CO)ccn1 + hydrogen atom, [H]", "bond_dissociation_enthalpy_kj_per_mol": 482.6}
{"bond": "C-H", "radicals_formed": "NC(=O)c1cc([CH]O)ccn1 + hydrogen atom, [H]", "bond_dissociation_enthalpy_kj_per_mol": 344.3}
{"bond": "O-H", "radicals_formed": "NC(=O)c1cc(C[O])ccn1 + hydrogen atom, [H]", "bond_dissociation_enthalpy_kj_per_mol": 439.4}
{"bond": "C-H", "radicals_formed": "NC(=O)c1cc(CO)[c]cn1 + hydrogen atom, [H]", "bond_dissociation_enthalpy_kj_per_mol": 480.3}
{"bond": "C-H", "radicals_formed": "NC(=O)c1cc(CO)c[c]n1 + hydrogen atom, [H]", "bond_dissociation_enthalpy_kj_per_mol": 452.4}